Geometry and vibrations, calculated (isolated molecules, Å, at the energy minimum)

N#Cc1ccc(-c2ccc(-c3cccs3)s2)cc1, C15H9NS2:

27
C15H9NS2
H 4.17 -5.32 1.65
H 1.32 -2.31 2.94
C 1.77 -1.03 -1.07
C -0.04 0.35 -0.57
S 3.21 -3.64 0.17
C -1.50 1.83 -1.92
C 3.49 -4.49 1.63
H -1.33 1.61 1.46
H -2.80 3.15 -3.00
N -4.88 5.17 -1.08
C -2.63 2.91 0.38
C 2.10 -2.56 0.94
S 0.10 -0.66 0.83
H -1.09 1.39 -2.81
C 0.92 0.02 -1.49
C -2.47 2.81 -2.03
C -3.05 3.35 -0.87
C 1.46 -1.50 0.18
C -4.06 4.36 -0.98
H -3.08 3.33 1.27
C -1.65 1.93 0.48
C -1.07 1.38 -0.66
C 1.96 -2.87 2.27
H 2.59 -1.41 -1.65
H 2.78 -4.37 3.67
H 1.03 0.54 -2.43
C 2.75 -3.97 2.67

Vibrational wavenumbers, cm⁻¹: 12, 32, 44, 55, 85, 122, 153, 172, 207, 240, 318, 326, 366, 406, 419, 450, 493, 541, 545, 552, 561, 583, 596, 636, 653, 696, 705, 736, 759, 761, 785, 813, 836, 848, 853, 859, 896, 906, 915, 974, 980, 988, 1038, 1069, 1081, 1101, 1133, 1200, 1226, 1229, 1250, 1257, 1294, 1305, 1336, 1353, 1397, 1440, 1468, 1502, 1538, 1565, 1597, 1605, 1656, 2279, 3186, 3196, 3206, 3207, 3210, 3212, 3222, 3227, 3257
Zero-point energy: 507 kJ/mol
Entropy at 298.15 K (vibrations below 60 cm^-1 counted as 60): 522.5 J/(mol K)
Rotational constants (GHz): 1.689, 0.125, 0.117

O=[N+]([O-])c1cc2ccc(Br)cc2cn1, C9H5BrN2O2:

19
C9H5BrN2O2
H 1.22 -0.86 2.29
H -1.57 2.63 0.11
C 0.31 -1.34 -1.66
C -0.61 1.97 1.90
C 0.18 0.98 2.53
C -0.52 0.76 -0.17
H -1.45 1.34 -2.04
C 0.62 -0.10 1.81
C -0.84 0.59 -1.54
Br -1.19 3.44 2.92
C 0.70 -1.33 -0.35
C -0.97 1.87 0.58
N 0.74 -2.47 -2.51
H 1.31 -2.12 0.05
N -0.45 -0.42 -2.27
O 0.38 -2.48 -3.68
C 0.28 -0.24 0.44
O 1.43 -3.33 -1.98
H 0.43 1.10 3.57

Vibrational wavenumbers, cm⁻¹: 30, 49, 130, 152, 182, 207, 266, 316, 392, 403, 405, 474, 519, 527, 541, 647, 653, 688, 758, 789, 812, 830, 834, 890, 914, 926, 958, 972, 989, 1087, 1106, 1162, 1192, 1274, 1284, 1341, 1371, 1390, 1422, 1429, 1463, 1530, 1603, 1608, 1640, 1665, 3164, 3193, 3201, 3216, 3232
Zero-point energy: 334 kJ/mol
Entropy at 298.15 K (vibrations below 60 cm^-1 counted as 60): 442.0 J/(mol K)
Rotational constants (GHz): 2.240, 0.194, 0.178

CC(=O)Oc1ccc2cc(F)oc2c1, C10H7FO3:

21
C10H7FO3
H 3.71 -0.34 2.49
H -0.92 1.84 0.52
F 3.23 2.38 3.22
H -0.14 -2.23 -0.56
H -3.66 -1.19 -2.35
C -1.77 -0.25 -2.13
H 1.98 -2.23 0.73
C 2.85 0.23 2.19
C 0.89 0.93 1.28
C 1.73 -0.18 1.36
C 1.36 -1.35 0.70
H -3.07 -0.32 -3.79
O -1.84 -0.25 -0.76
C 2.57 1.50 2.50
C -3.14 -0.30 -2.71
C 0.17 -1.35 -0.02
C -0.63 -0.21 -0.08
O -0.74 -0.21 -2.74
H -3.71 0.57 -2.39
O 1.42 1.98 1.99
C -0.29 0.97 0.57

Vibrational wavenumbers, cm⁻¹: 16, 55, 76, 88, 141, 222, 260, 302, 314, 385, 413, 442, 481, 535, 567, 596, 615, 646, 683, 700, 748, 777, 793, 830, 850, 868, 921, 957, 972, 1006, 1028, 1071, 1129, 1157, 1166, 1222, 1249, 1287, 1312, 1364, 1383, 1409, 1473, 1480, 1487, 1525, 1642, 1674, 1689, 1824, 3067, 3142, 3184, 3200, 3216, 3228, 3286
Zero-point energy: 396 kJ/mol
Entropy at 298.15 K (vibrations below 60 cm^-1 counted as 60): 450.7 J/(mol K)
Rotational constants (GHz): 2.243, 0.331, 0.306